Acidities of NCc1ccc(Br)nn1, calculated (isolated molecules, 298.15 K, from a machine-learned potential, ±2 kJ/mol):

ion formed: atom, deprotonation enthalpy (kJ/mol)
[NH-]Cc1ccc(Br)nn1: N, 1581